Electron affinities of radicals (calculated, isolated molecules, 298.15 K, ±0.02 eV)

| radical | anion | electron affinity (eV) |
| --- | --- | --- |
| N#Cc1ccc([C]2C(=O)NC(=O)C2C2CC2)cc1 | N#Cc1ccc([C-]2C(=O)NC(=O)C2C2CC2)cc1 | 2.919 |
| N#Cc1ccc(C2[C](C3CC3)C(=O)NC2=O)cc1 | N#Cc1ccc(C2C(=O)NC(=O)[C-]2C2CC2)cc1 | 2.383 |
| CC(C)[C]1CC(C#N)CCC1=O | CC(C)[C-]1CC(C#N)CCC1=O | 2.070 |
| CC(C)C1C[C](C#N)CCC1=O | CC(C)C1C[C-](C#N)CCC1=O | 1.718 |
| CC(C)C1CC(C#N)C[CH]C1=O | CC(C)C1CC(C#N)C[CH-]C1=O | 2.204 |
| [CH2]C(=O)C=CC(N)=O | [CH2-]C(=O)C=CC(N)=O | 2.853 |
| CC(=O)C=CC([NH])=O | CC(=O)C=CC([NH-])=O | 3.366 |